Bond dissociation enthalpies (calculated, isolated molecules, 298.15 K, from a machine-learned potential, ±0.5 kcal/mol)

CC(C)CCCCC#N:

bond	radicals formed	bond dissociation enthalpy (kcal/mol)
C-C	[CH2]CCCC(C)C + [C]#N	121.5
C-H	[CH2]C(C)CCCCC#N + hydrogen atom, [H]	101.7
C-H	CC(C)CC[CH]CC#N + hydrogen atom, [H]	100.2
C-H	CC(C)C[CH]CCC#N + hydrogen atom, [H]	98.8
C-H	CC(C)[CH]CCCC#N + hydrogen atom, [H]	98.7
C-H	C[C](C)CCCCC#N + hydrogen atom, [H]	96.8
C-H	CC(C)CCC[CH]C#N + hydrogen atom, [H]	92.7
C-C	[CH2]CC(C)C + [CH2]CC#N	90.6
C-C	[CH2]C(C)C + [CH2]CCC#N	89.3
C-C	methyl radical, [CH3] + C[CH]CCCCC#N	88.1
C-C	isopropyl radical, C[CH]C + [CH2]CCCC#N	87.1
C-C	[CH2]CCC(C)C + [CH2]C#N	83.6

CC(C)CCCCC=O:

bond	radicals formed	bond dissociation enthalpy (kcal/mol)
C-H	[CH2]C(C)CCCCC=O + hydrogen atom, [H]	101.7
C-H	CC(C)[CH]CCCC=O + hydrogen atom, [H]	99.2
C-H	CC(C)CC[CH]CC=O + hydrogen atom, [H]	99.1
C-H	CC(C)C[CH]CCC=O + hydrogen atom, [H]	98.7
C-H	C[C](C)CCCCC=O + hydrogen atom, [H]	97.3
C-H	CC(C)CCC[CH]C=O + hydrogen atom, [H]	90.4
C-H	CC(C)CCCC[C]=O + hydrogen atom, [H]	89.1
C-C	[CH2]C(C)C + [CH2]CCC=O	88.7
C-C	[CH2]CC(C)C + [CH2]CC=O	88.7
C-C	methyl radical, [CH3] + C[CH]CCCCC=O	87.8
C-C	isopropyl radical, C[CH]C + [CH2]CCCC=O	87.3
C-C	[CH2]CCCC(C)C + formyl radical, [CH]=O	83.7
C-C	[CH2]CCC(C)C + [CH2]C=O	82.7

CC(C)CCCCCO:

bond	radicals formed	bond dissociation enthalpy (kcal/mol)
O-H	CC(C)CCCCC[O] + hydrogen atom, [H]	104.3
C-H	[CH2]C(C)CCCCCO + hydrogen atom, [H]	101.7
C-H	CC(C)CCC[CH]CO + hydrogen atom, [H]	99.3
C-H	CC(C)CC[CH]CCO + hydrogen atom, [H]	99.0
C-H	CC(C)[CH]CCCCO + hydrogen atom, [H]	98.9
C-H	CC(C)C[CH]CCCO + hydrogen atom, [H]	98.5
C-H	C[C](C)CCCCCO + hydrogen atom, [H]	96.6
C-H	CC(C)CCCC[CH]O + hydrogen atom, [H]	95.2
C-O	[CH2]CCCCC(C)C + hydroxyl radical, [OH]	93.8
C-C	[CH2]CCC(C)C + [CH2]CO	88.9
C-C	[CH2]C(C)C + [CH2]CCCO	88.6
C-C	[CH2]CC(C)C + [CH2]CCO	88.6
C-C	methyl radical, [CH3] + C[CH]CCCCCO	87.7
C-C	isopropyl radical, C[CH]C + [CH2]CCCCO	87.0
C-C	[CH2]CCCC(C)C + [CH2]O	86.0

CC(C)CCCCS:

bond	radicals formed	bond dissociation enthalpy (kcal/mol)
C-H	[CH2]C(C)CCCCS + hydrogen atom, [H]	101.7
C-H	CC(C)[CH]CCCS + hydrogen atom, [H]	99.1
C-H	CC(C)C[CH]CCS + hydrogen atom, [H]	98.6
C-H	CC(C)CC[CH]CS + hydrogen atom, [H]	97.8
C-H	C[C](C)CCCCS + hydrogen atom, [H]	96.9
C-H	CC(C)CCC[CH]S + hydrogen atom, [H]	94.0
C-C	[CH2]C(C)C + [CH2]CCS	88.6
C-C	[CH2]CC(C)C + [CH2]CS	88.0
C-C	methyl radical, [CH3] + C[CH]CCCCS	88.0
C-C	isopropyl radical, C[CH]C + [CH2]CCCS	87.1
S-H	CC(C)CCCC[S] + hydrogen atom, [H]	86.7
C-C	[CH2]CCC(C)C + [CH2]S	83.2
C-S	[CH2]CCCC(C)C + sulfanyl radical, [SH]	74.7